## Conformers of C[C@H](c1ccc(Cc2ccncc2)cc1[N+](=O)[O-])[C@H](S)/C=N/O (computed, gas phase, atoms numbered as in the SMILES, hydrogens last, from a machine-learned potential, ±0.4 kJ/mol)

conformer,shape,ΔE (kJ/mol)
1,C1-C2-C3-C4 -58°; C5-C6-C7-C8 152°; C6-C7-C8-C9 105°; C14-C15-N16-O17 134°; C1-C2-C19-S20 -54°,0.0
2,C1-C2-C3-C4 -77°; C5-C6-C7-C8 -52°; C6-C7-C8-C9 -55°; C14-C15-N16-O17 138°; C1-C2-C19-S20 -67°,3.8
3,C1-C2-C3-C4 -76°; C5-C6-C7-C8 -102°; C6-C7-C8-C9 -159°; C14-C15-N16-O17 139°; C1-C2-C19-S20 -66°,4.8
4,C1-C2-C3-C4 -56°; C5-C6-C7-C8 70°; C6-C7-C8-C9 69°; C14-C15-N16-O17 -137°; C1-C2-C19-S20 -66°,5.3
5,C1-C2-C3-C4 -58°; C5-C6-C7-C8 131°; C6-C7-C8-C9 123°; C14-C15-N16-O17 -135°; C1-C2-C19-S20 -62°,6.0